Spring of single atoms of H, O and S, H8S9O7, computed

Start (Å):
O (1.77, 1.33, 0.23); O (0.69, 2.11, 0.70); O (-0.76, 2.04, 0.80); S (-1.82, 1.23, 1.26); H (-2.00, -0.23, 1.39); O (-1.54, -1.49, 1.74); S (-0.32, -2.11, 2.03); H (0.87, -1.95, 2.32); S (1.90, -1.05, 2.46); H (2.14, 0.51, 2.98); S (1.46, 1.66, 3.11); O (0.30, 2.12, 3.49); H (-1.17, 1.91, 3.76); H (-2.06, 0.81, 3.99); O (-2.03, -0.53, 4.35); H (-1.30, -1.69, 4.66); H (0.04, -2.24, 4.99); S (1.21, -1.85, 5.26); S (1.97, -0.59, 5.47); O (2.02, 0.72, 5.78); S (1.23, 1.88, 6.14); H (-0.18, 2.12, 6.28); S (-1.29, 1.51, 6.58); S (-2.16, 0.44, 7.05)

Relaxed: H2S3O, HS2O, H2SO, HSO, H2O and 2 other small pieces
Energy released: 48.0 eV, ±2%

Relaxed positions (Å):
O (1.33, 0.57, -0.80); O (1.27, 1.78, -0.80); O (-1.34, 1.24, 0.75); S (-2.82, 1.39, 0.97); H (-3.13, 0.36, 1.81); O (-1.77, -1.54, 2.08); S (-0.63, -1.97, 1.22); H (0.92, -1.76, 3.22); S (1.14, -1.26, 1.99); H (2.28, 1.37, 3.36); S (1.81, 2.54, 2.88); O (0.18, 2.18, 2.95); H (-0.09, 1.85, 2.08); H (-0.68, 0.85, 4.12); O (-1.21, 0.10, 4.45); H (-1.45, -0.39, 3.66); H (-0.02, -1.07, 5.44); S (0.99, -1.77, 6.01); S (2.51, -0.60, 5.43); O (2.60, 0.61, 6.59); S (1.34, 1.72, 6.59); H (0.49, 0.99, 7.34); S (-2.49, 0.67, 7.67); S (-2.24, -1.19, 7.83)

Heated to 2200 K, 1.5 ps at each temperature: 2 HS2O, H2SO, HSO, H2O (water), O2 and 2 other small pieces